Isomers, computed (isolated molecules, 298.15 K)

C11H12ClNO2 (±0.011 eV)

isomer: relative enthalpy (eV)
- CC(=O)N/C=C(\O)Cc1ccc(Cl)cc1: 0.000
- CC(=O)N/C=C(/O)Cc1ccc(Cl)cc1: 0.259

C18H32N4O2 (±0.015 eV)

- CC(C)(C)[C@H]1C[C@H](C(=O)N[C@H]2C[C@@H](C(=O)N3CCCC3)CN2)CN1: 0.000
- CC(C)(C)[C@H]1C[C@@H](C(=O)N[C@H]2C[C@H](C(=O)N3CCCC3)CN2)CN1: 0.161
- CC(C)(C)[C@H]1C[C@H](C(=O)N[C@@H]2C[C@@H](C(=O)N3CCCC3)CN2)CN1: 0.171
- CC(C)(C)[C@H]1C[C@H](C(=O)N[C@H]2C[C@H](C(=O)N3CCCC3)CN2)CN1: 0.176

C8H16N2O3S (±0.01 eV)

- CC(C)(C)[C@H]1[C@H](N)OCS[C@H]1[N+](=O)[O-]: 0.000
- CC(C)(C)[C@H]1[C@@H](N)OCS[C@H]1[N+](=O)[O-]: 0.021
- CC(C)(C)[C@@H]1[C@@H](N)OCS[C@H]1[N+](=O)[O-]: 0.039
- CC(C)(C)[C@H]1[C@@H](N)OCS[C@@H]1[N+](=O)[O-]: 0.078

C12H15OP (±0.01 eV)

- CP(C)[C@H](C=O)/C=C/c1ccccc1: 0.000
- CP(C)[C@H](C=O)/C=C\c1ccccc1: 0.087

C3H4F3NO (±0.008 eV)

- O[N@]1C[C@H]1C(F)(F)F: 0.000
- O[N@]1C[C@@H]1C(F)(F)F: 0.140

C12H12ClF3 (±0.03 eV)

- FC(F)(F)[C@H]1CC[C@@H](c2ccc(Cl)cc2)C1: 0.000
- FC(F)(F)c1ccc([C@H]2CC[C@@H](Cl)C2)cc1: 0.073
- C=CCC[C@H](Cl)c1ccc(C(F)(F)F)cc1: 0.778
- FC(F)(F)c1ccc([C@H]2CC[C@@H]2CCl)cc1: 0.884
- FC(F)(F)c1ccc([C@H](Cl)CC2CC2)cc1: 1.049

C9H13F3O2S2 (±0.011 eV)

- O=C[C@H]1C[C@H](C(F)(F)F)SCSC[C@H]1CO: 0.000
- O=C[C@H]1C[C@@H](C(F)(F)F)SCSC[C@H]1CO: 0.021
- O=C[C@H]1C[C@@H](C(F)(F)F)SCSC[C@@H]1CO: 0.025
- O=C[C@H]1C[C@H](C(F)(F)F)SCSC[C@@H]1CO: 0.103

C13H18N4O4S2 (±0.014 eV)

- COC(=O)[C@H]1CO[C@H]2[C@]3(OC)SNC[C@@H]3[C@]21CCc1nnsn1: 0.000
- COC(=O)[C@H]1CO[C@@H]2[C@]3(OC)SNC[C@@H]3[C@]12CCc1nnsn1: 0.095